## Calculated conformers (isolated molecules, atoms numbered as in the SMILES, hydrogens last, machine-learned potential, ±0.4 kJ/mol)

### C=C(C)C[C@H](CC=O)CC(C)=O

conformer	shape	relative energy (kJ/mol)
1	C1-C2-C4-C5 116°; C2-C4-C5-C6 -52°; C4-C5-C6-C7 -61°; C5-C6-C7-O8 -6°; C4-C5-C9-C10 -170°	0.00
2	C1-C2-C4-C5 -118°; C2-C4-C5-C6 -173°; C4-C5-C6-C7 -66°; C5-C6-C7-O8 -2°; C4-C5-C9-C10 -170°	1.87
3	C1-C2-C4-C5 116°; C2-C4-C5-C6 -65°; C4-C5-C6-C7 165°; C5-C6-C7-O8 -5°; C4-C5-C9-C10 -75°	3.19
4	C1-C2-C4-C5 11°; C2-C4-C5-C6 -169°; C4-C5-C6-C7 -179°; C5-C6-C7-O8 102°; C4-C5-C9-C10 -154°	3.72
5	C1-C2-C4-C5 -17°; C2-C4-C5-C6 -69°; C4-C5-C6-C7 179°; C5-C6-C7-O8 104°; C4-C5-C9-C10 -158°	7.38

### C=C(C)C[C@H](CC=O)[S@](C)=O

conformer	shape	relative energy (kJ/mol)
1	C1-C2-C4-C5 119°; C2-C4-C5-C6 -62°; C4-C5-C6-C7 139°; C5-C6-C7-O8 -1°; C4-C5-S9-C10 -173°	0.00
2	C1-C2-C4-C5 -107°; C2-C4-C5-C6 -173°; C4-C5-C6-C7 171°; C5-C6-C7-O8 -35°; C4-C5-S9-C10 -115°	5.41
3	C1-C2-C4-C5 -9°; C2-C4-C5-C6 -73°; C4-C5-C6-C7 169°; C5-C6-C7-O8 -27°; C4-C5-S9-C10 -120°	8.59
4	C1-C2-C4-C5 115°; C2-C4-C5-C6 -51°; C4-C5-C6-C7 -56°; C5-C6-C7-O8 -4°; C4-C5-S9-C10 -77°	8.69
5	C1-C2-C4-C5 104°; C2-C4-C5-C6 -78°; C4-C5-C6-C7 76°; C5-C6-C7-O8 -145°; C4-C5-S9-C10 61°	12.52

### C=C(C)C[C@H](CC=O)[S@@](C)=O

conformer	shape	relative energy (kJ/mol)
1	C1-C2-C4-C5 114°; C2-C4-C5-C6 -65°; C4-C5-C6-C7 162°; C5-C6-C7-O8 -7°; C4-C5-S9-C10 -78°	0.00
2	C1-C2-C4-C5 -9°; C2-C4-C5-C6 -69°; C4-C5-C6-C7 137°; C5-C6-C7-O8 -1°; C4-C5-S9-C10 -166°	3.64
3	C1-C2-C4-C5 -117°; C2-C4-C5-C6 -164°; C4-C5-C6-C7 167°; C5-C6-C7-O8 -6°; C4-C5-S9-C10 -89°	4.22
4	C1-C2-C4-C5 105°; C2-C4-C5-C6 -75°; C4-C5-C6-C7 80°; C5-C6-C7-O8 -142°; C4-C5-S9-C10 63°	4.83
5	C1-C2-C4-C5 -65°; C2-C4-C5-C6 -60°; C4-C5-C6-C7 165°; C5-C6-C7-O8 -7°; C4-C5-S9-C10 -78°	7.49

### C=C(C)C[C@H](Cl)CC=O

conformer	shape	relative energy (kJ/mol)
1	C1-C2-C4-C5 -106°; C2-C4-C5-Cl6 -180°; C4-C5-C7-C8 -84°; C5-C7-C8-O9 -32°	0.00
2	C1-C2-C4-C5 -117°; C2-C4-C5-Cl6 -175°; C4-C5-C7-C8 -166°; C5-C7-C8-O9 19°	1.38
3	C1-C2-C4-C5 109°; C2-C4-C5-Cl6 80°; C4-C5-C7-C8 -66°; C5-C7-C8-O9 -8°	2.11
4	C1-C2-C4-C5 -115°; C2-C4-C5-Cl6 -174°; C4-C5-C7-C8 -178°; C5-C7-C8-O9 -144°	3.84

### C=C(C)C[C@H](N)CC=O

conformer	shape	relative energy (kJ/mol)
1	C1-C2-C4-C5 13°; C2-C4-C5-N6 -172°; C4-C5-N6-H18 55°; C4-C5-C7-C8 -174°; C5-C7-C8-O9 0°	0.00
2	C1-C2-C4-C5 110°; C2-C4-C5-N6 -65°; C4-C5-N6-H18 49°; C4-C5-C7-C8 55°; C5-C7-C8-O9 -125°	2.49
3	C1-C2-C4-C5 -77°; C2-C4-C5-N6 -55°; C4-C5-N6-H18 63°; C4-C5-C7-C8 68°; C5-C7-C8-O9 3°	5.20
4	C1-C2-C4-C5 -85°; C2-C4-C5-N6 67°; C4-C5-N6-H18 60°; C4-C5-C7-C8 -64°; C5-C7-C8-O9 -6°	6.31
5	C1-C2-C4-C5 -103°; C2-C4-C5-N6 -173°; C4-C5-N6-H18 56°; C4-C5-C7-C8 58°; C5-C7-C8-O9 -127°	7.31

### C=C[C@H](C)CC=O

conformer	shape	relative energy (kJ/mol)
1	C1-C2-C3-C4 -120°; C2-C3-C5-C6 -167°; C3-C5-C6-O7 6°	0.00
2	C1-C2-C3-C4 6°; C2-C3-C5-C6 -67°; C3-C5-C6-O7 -7°	0.74
3	C1-C2-C3-C4 118°; C2-C3-C5-C6 -65°; C3-C5-C6-O7 139°	2.22
4	C1-C2-C3-C4 -119°; C2-C3-C5-C6 -172°; C3-C5-C6-O7 -121°	2.37
5	C1-C2-C3-C4 3°; C2-C3-C5-C6 -168°; C3-C5-C6-O7 -123°	2.88

17
C=C[C@H](C)CC=O conformer 1, 0.00 kJ/mol
C 0.626 2.496 0.338
C -0.176 1.509 -0.059
C 0.225 0.067 -0.145
C 0.078 -0.445 -1.577
C -0.616 -0.766 0.819
C -0.111 -2.164 1.045
O 0.930 -2.598 0.616
H 0.284 3.520 0.377
H 1.649 2.300 0.633
H -1.197 1.740 -0.352
H 1.271 -0.023 0.156
H 0.368 -1.491 -1.647
H -0.957 -0.347 -1.910
H 0.704 0.132 -2.256
H -1.655 -0.834 0.481
H -0.660 -0.295 1.807
H -0.761 -2.801 1.672

17
C=C[C@H](C)CC=O conformer 2, 0.74 kJ/mol
C 1.591 1.124 1.231
C 0.809 0.069 1.000
C 0.243 -0.333 -0.334
C 0.749 0.512 -1.492
C -1.285 -0.288 -0.285
C -1.929 -1.305 0.614
O -1.341 -2.192 1.183
H 1.910 1.792 0.443
H 1.940 1.341 2.230
H 0.530 -0.569 1.830
H 0.527 -1.376 -0.504
H 0.348 0.141 -2.435
H 0.439 1.553 -1.384
H 1.836 0.489 -1.554
H -1.707 -0.455 -1.283
H -1.633 0.704 0.020
H -3.025 -1.209 0.720

17
C=C[C@H](C)CC=O conformer 3, 2.22 kJ/mol
C -0.180 1.872 0.829
C -0.570 0.620 1.070
C -0.265 -0.591 0.234
C 0.556 -1.592 1.047
C 0.439 -0.261 -1.079
C -0.416 0.548 -2.014
O -0.018 1.472 -2.681
H 0.398 2.144 -0.043
H -0.440 2.668 1.511
H -1.150 0.421 1.965
H -1.221 -1.069 -0.009
H 0.057 -1.834 1.985
H 0.704 -2.517 0.491
H 1.533 -1.172 1.285
H 0.664 -1.199 -1.596
H 1.382 0.260 -0.917
H -1.474 0.229 -2.079

17
C=C[C@H](C)CC=O conformer 4, 2.37 kJ/mol
C -2.477 -0.187 -0.785
C -1.474 -0.385 0.069
C -0.032 -0.107 -0.231
C 0.795 -1.387 -0.131
C 0.508 0.963 0.731
C 1.890 1.397 0.336
O 2.866 1.319 1.040
H -3.499 -0.411 -0.516
H -2.297 0.203 -1.778
H -1.683 -0.782 1.058
H 0.033 0.282 -1.252
H 0.712 -1.813 0.871
H 1.851 -1.197 -0.323
H 0.443 -2.130 -0.845
H -0.142 1.840 0.690
H 0.532 0.591 1.755
H 1.976 1.804 -0.690